**Tautomers, computed (isolated molecules, 298.15 K, ±0.7 kcal/mol)**

tautomer A: tautomer B; ΔH (A to B) (kcal/mol); ΔG (A to B) (kcal/mol)
O=C(O)C1C=Nc2cc([N+](=O)[O-])ccc21: O=C(O)c1c[nH]c2cc([N+](=O)[O-])ccc12; -18.3; -18.2
O=[N+]([O-])c1ccc2c(c1)N=CC2=C(O)O: O=C(O)c1c[nH]c2cc([N+](=O)[O-])ccc12; -29.2; -29.0